Calculated bonds broken and formed (isolated molecules, 298.15 K, bond dissociation enthalpies in kJ/mol, ±2 kJ/mol)

C#CCc1ccc(C#CC)s1 + chloromethane (CCl) -> CC#Cc1ccc(CC)s1 + chloroacetylene (C#CCl)
Broken: C-C in C#CCc1ccc(C#CC)s1 446.8, C-Cl in chloromethane (CCl) 349.7
Formed: C-C in CC#Cc1ccc(CC)s1 307.3, C-Cl in chloroacetylene (C#CCl) 458.6
ΔH = 796.5 - 765.9 = 30.6 kJ/mol